Geometry (calculated, gas phase, Å, at the energy minimum)

29
C11H16OS
C 1.167 0.321 -0.418
H -2.047 0.476 4.157
H 1.449 1.362 -0.240
C -1.626 -1.755 -1.053
H -1.888 0.146 -3.440
C 1.151 -0.428 0.925
C 2.513 -0.370 1.564
C -0.568 -1.105 -1.537
H -2.402 1.555 -2.457
C 3.290 -1.435 1.742
H -2.571 1.554 2.864
H 2.854 0.613 1.867
C -1.701 1.191 -3.206
C -0.704 0.625 2.539
O 0.864 0.679 -3.554
C 0.131 0.134 1.819
H 1.928 -0.122 -1.061
H -2.277 -1.300 -0.318
H 4.272 -1.347 2.183
H 2.960 -2.424 1.451
H -1.763 1.800 -4.104
C -0.185 0.276 -1.129
H 0.083 -1.575 -2.267
H -0.953 0.731 -0.498
C -1.706 1.208 3.428
S -0.026 1.371 -2.588
H 0.903 -1.475 0.734
H -1.293 2.057 3.968
H -1.857 -2.762 -1.370
SMILES: C=C[C@@H](C#CC)C[C@H](C=C)[S@](C)=O

32
C12H19N
C -2.391 -0.456 -1.767
C 1.297 1.054 1.387
H -0.980 2.787 -1.242
H -3.076 0.197 -1.223
C 1.736 0.776 2.803
C 2.452 1.361 0.538
H -1.198 -2.261 0.914
N 3.392 1.564 -0.103
C -0.378 -1.911 -1.642
H -2.607 -2.503 -0.110
H 3.206 0.481 4.268
C -1.282 -0.968 -0.848
H -1.984 0.106 -2.606
C -0.500 0.254 -0.286
C -1.934 -1.747 0.296
H 1.187 -0.897 0.483
H 1.032 0.565 -1.856
C 0.487 -0.133 0.825
H 0.443 -2.296 -1.038
C -0.151 2.277 -1.717
H -0.068 -0.562 1.659
H 3.830 0.855 2.567
H 0.388 2.813 -2.486
H -2.521 -1.086 0.937
H 0.654 1.939 1.387
C 2.993 0.699 3.233
H 0.917 0.616 3.495
C 0.189 1.039 -1.364
H -2.966 -1.294 -2.162
H 0.042 -1.419 -2.519
H -0.959 -2.766 -1.990
H -1.249 0.914 0.168
SMILES: C=C[C@@H](C#N)C[C@@H](C=C)C(C)(C)C

32
C12H19N
H -1.091 -3.115 0.081
H -0.403 -1.549 -3.150
H 2.010 -1.365 -1.113
H 0.416 -0.093 -2.607
C 1.233 4.206 0.633
H 0.733 1.121 -0.940
C 1.222 -2.106 -0.979
H -2.226 -2.135 -0.845
H 1.650 0.363 0.355
H -1.354 -0.001 -0.012
C -0.320 -1.046 1.500
H 0.210 1.488 2.027
C -1.321 -0.986 2.378
H -1.330 -0.256 -2.386
H 0.602 -1.545 1.786
C -0.167 -1.469 -1.006
C -0.999 2.448 0.657
N -2.028 2.880 0.352
H -1.238 -1.432 3.359
C 1.386 2.937 1.003
H 2.071 4.887 0.647
H 1.405 -2.638 -0.045
C -0.356 -0.428 0.132
H -1.157 -3.269 -1.677
H 2.358 2.577 1.318
H 0.274 4.593 0.316
C 0.307 1.887 1.014
H -2.252 -0.491 2.132
C -0.381 -0.795 -2.363
H 1.310 -2.829 -1.791
C 0.658 0.722 0.071
C -1.222 -2.563 -0.848
SMILES: C=C[C@@H](C#N)C[C@H](C=C)C(C)(C)C

23
C9H11F2N
C -0.597 0.906 0.137
H 1.459 -0.748 -0.601
H 1.066 2.275 -0.340
C 0.677 -2.356 1.277
H 1.023 0.809 2.353
C 0.692 1.614 0.435
H 0.291 -3.040 2.018
F -2.901 1.284 -0.211
C 1.375 1.466 1.568
H -0.155 0.628 -1.956
H -0.869 0.290 0.997
H -1.816 2.576 0.841
C 0.669 -1.854 -2.170
H -1.474 -0.372 -1.368
N 0.796 -2.409 -3.177
C -1.713 1.918 -0.021
H 1.636 -1.894 1.472
C 0.485 -1.142 -0.899
C 0.003 -2.098 0.160
F -1.500 2.696 -1.117
H -0.954 -2.572 -0.027
H 2.301 1.995 1.739
C -0.492 0.027 -1.111
SMILES: C=C[C@@H](C#N)C[C@@H](C=C)C(F)F